Proton affinities, computed (gas phase, 298.15 K, machine-learned potential, ±0.019 eV)

CP(C)(=O)C=CC#N:

{"ion_formed": "CP(C)(=[OH+])C=CC#N", "atom": "O", "proton_affinity_ev": 9.243}
{"ion_formed": "CP(C)(=O)C=CC#[NH+]", "atom": "N", "proton_affinity_ev": 8.211}

CC(=O)NC1NCCO1:

{"ion_formed": "CC(=O)NC1[NH2+]CCO1", "atom": "N", "proton_affinity_ev": 9.752}
{"ion_formed": "CC(=[OH+])NC1NCCO1", "atom": "O", "proton_affinity_ev": 9.707}

O=CC1CCCCCC1:

{"ion_formed": "[OH+]=CC1CCCCCC1", "atom": "O", "proton_affinity_ev": 8.436}

CC(CC#N)=NO:

{"ion_formed": "CC(CC#N)=[NH+]O", "atom": "N", "proton_affinity_ev": 8.666}
{"ion_formed": "CC(CC#[NH+])=NO", "atom": "N", "proton_affinity_ev": 8.251}
{"ion_formed": "CC(CC#N)=N[OH2+]", "atom": "O", "proton_affinity_ev": 7.659}

O=C(O)CC(=O)S:

{"ion_formed": "O=C(O)CC(=[OH+])S", "atom": "O", "proton_affinity_ev": 8.726}
{"ion_formed": "O=C(S)CC(O)=[OH+]", "atom": "O", "proton_affinity_ev": 8.723}
{"ion_formed": "O=C(O)CC(=O)[SH2+]", "atom": "S", "proton_affinity_ev": 7.825}

OCCNCCO:

{"ion_formed": "OCC[NH2+]CCO", "atom": "N", "proton_affinity_ev": 10.060}

NC(=O)CC(N)=S:

{"ion_formed": "NC(=O)CC(N)=[SH+]", "atom": "S", "proton_affinity_ev": 9.314}
{"ion_formed": "NC(=[OH+])CC(N)=S", "atom": "O", "proton_affinity_ev": 9.258}